Conformers, calculated (gas phase, atoms numbered as in the SMILES, hydrogens last, ±0.004 eV)

CCC(=O)[C@@]1(C(F)(F)F)C[C@@H]1OC(F)(F)F

conformer	shape	energy above the lowest (eV)
1	C1-C2-C3-O4 5°; C2-C3-C5-C6 15°; C3-C5-C6-F7 57°; C10-C11-O12-C13 -172°; C11-O12-C13-F14 177°	0.000
2	C1-C2-C3-O4 1°; C2-C3-C5-C6 16°; C3-C5-C6-F7 172°; C10-C11-O12-C13 81°; C11-O12-C13-F14 55°	0.024
3	C1-C2-C3-O4 -88°; C2-C3-C5-C6 20°; C3-C5-C6-F7 55°; C10-C11-O12-C13 -174°; C11-O12-C13-F14 177°	0.038
4	C1-C2-C3-O4 76°; C2-C3-C5-C6 4°; C3-C5-C6-F7 54°; C10-C11-O12-C13 -174°; C11-O12-C13-F14 58°	0.064

COc1cnc([C@@H](C)[C@@]2(C(F)F)CO[C@@H](Cl)C2)nc1

conformer	shape	energy above the lowest (eV)
1	C1-O2-C3-C4 -179°; N5-C6-C7-C8 -41°; C6-C7-C9-C10 172°; C7-C9-C10-F11 -53°	0.000
2	C1-O2-C3-C4 -179°; N5-C6-C7-C8 -59°; C6-C7-C9-C10 -72°; C7-C9-C10-F11 172°	0.010
3	C1-O2-C3-C4 -179°; N5-C6-C7-C8 112°; C6-C7-C9-C10 -74°; C7-C9-C10-F11 172°	0.014
4	C1-O2-C3-C4 1°; N5-C6-C7-C8 118°; C6-C7-C9-C10 54°; C7-C9-C10-F11 -68°	0.063
5	C1-O2-C3-C4 -180°; N5-C6-C7-C8 167°; C6-C7-C9-C10 -62°; C7-C9-C10-F11 -64°	0.095

COc1cnc([C@@H](C)[C@@]2(C(F)F)CO[C@H](Cl)C2)nc1

conformer	shape	energy above the lowest (eV)
1	C1-O2-C3-C4 180°; N5-C6-C7-C8 148°; C6-C7-C9-C10 -172°; C7-C9-C10-F11 -175°	0.000
2	C1-O2-C3-C4 0°; N5-C6-C7-C8 139°; C6-C7-C9-C10 61°; C7-C9-C10-F11 -177°	0.038
3	C1-O2-C3-C4 178°; N5-C6-C7-C8 141°; C6-C7-C9-C10 62°; C7-C9-C10-F11 67°	0.039
4	C1-O2-C3-C4 0°; N5-C6-C7-C8 143°; C6-C7-C9-C10 -57°; C7-C9-C10-F11 79°	0.119

COc1cnc([C@@H](C)[C@]2(C(F)F)CO[C@@H](Cl)C2)nc1

conformer	shape	energy above the lowest (eV)
1	C1-O2-C3-C4 178°; N5-C6-C7-C8 137°; C6-C7-C9-C10 174°; C7-C9-C10-F11 -178°	0.000
2	C1-O2-C3-C4 -179°; N5-C6-C7-C8 85°; C6-C7-C9-C10 49°; C7-C9-C10-F11 172°	0.048
3	C1-O2-C3-C4 -180°; N5-C6-C7-C8 -47°; C6-C7-C9-C10 170°; C7-C9-C10-F11 -171°	0.054
4	C1-O2-C3-C4 2°; N5-C6-C7-C8 109°; C6-C7-C9-C10 46°; C7-C9-C10-F11 56°	0.056
5	C1-O2-C3-C4 180°; N5-C6-C7-C8 110°; C6-C7-C9-C10 -76°; C7-C9-C10-F11 170°	0.065